## Calculated proton affinities (gas phase, 298.15 K, from a machine-learned potential, ±1.9 kJ/mol)

### CC(N)(C#N)CO

ion formed: atom; proton affinity (kJ/mol)
CC([NH3+])(C#N)CO: N; 868.3
CC(N)(C#[NH+])CO: N; 811.0

### CC(N)(C#N)[N+](=O)[O-]

CC([NH3+])(C#N)[N+](=O)[O-]: N; 781.3
CC(N)(C#[NH+])[N+](=O)[O-]: N; 756.3

### CC(N)(Cl)C#N

CC([NH3+])(Cl)C#N: N; 806.2
CC(N)(Cl)C#[NH+]: N; 774.1

### CC(N)(N)C#N

CC(N)([NH3+])C#N: N; 865.9
CC(N)(N)C#[NH+]: N; 803.3

### CCC(C)(N)C#N

CCC(C)([NH3+])C#N: N; 863.9
CCC(C)(N)C#[NH+]: N; 809.0

### CCC(N)(C#N)CCN

CCC(N)(C#N)CC[NH3+]: N; 945.5
CCC([NH3+])(C#N)CCN: N; 936.2
CCC(N)(C#[NH+])CCN: N; 830.9

### CCCC(N)(C#N)OC

CCCC([NH3+])(C#N)OC: N; 860.7
CCCC(N)(C#[NH+])OC: N; 796.7

### CN(C)C(N)(C#N)CN

C[NH+](C)C(N)(C#N)CN: N; 946.7
CN(C)C(N)(C#N)C[NH3+]: N; 920.0
CN(C)C([NH3+])(C#N)CN: N; 912.7
CN(C)C(N)(C#[NH+])CN: N; 822.6

### COC(=O)C(C)(N)C#N

COC(=O)C(C)([NH3+])C#N: N; 865.4
COC(=[OH+])C(C)(N)C#N: O; 830.3
COC(=O)C(C)(N)C#[NH+]: N; 803.6

### COC(=O)CC(N)C#N

COC(=O)CC([NH3+])C#N: N; 882.5
COC(=O)CC(N)C#[NH+]: N; 817.3

### COC(C)(N)C#N

COC(C)([NH3+])C#N: N; 849.0
COC(C)(N)C#[NH+]: N; 793.3

### COCC(C)(N)C#N

COCC(C)([NH3+])C#N: N; 880.1
COCC(C)(N)C#[NH+]: N; 820.5